Geometry, calculated (isolated molecules, Å, at the energy minimum)

20
C6H7F3O3S
O -0.19 0.62 1.37
O 0.83 0.75 -1.63
C 1.85 0.05 2.46
H 1.98 -1.05 -0.08
C 1.00 -1.21 0.38
F 1.98 -1.10 3.15
H -2.96 2.20 -1.76
O -2.64 -0.73 -2.01
H -1.09 -1.37 -0.22
S -1.68 0.33 -2.39
C -2.02 1.79 -1.39
F 3.03 0.31 1.89
C 0.77 -0.11 1.38
H -1.21 2.50 -1.53
C -0.10 -1.25 -0.66
H -2.11 1.49 -0.35
H 0.03 -2.09 -1.34
H 1.07 -2.16 0.92
C -0.09 0.00 -1.49
F 1.56 1.01 3.31
SMILES: C[S@](=O)C(=O)CCC(=O)C(F)(F)F

22
C7H10O4S
O -2.39 1.59 -1.44
O 0.24 -1.55 -0.97
H -2.21 0.68 1.14
H -0.55 0.12 2.79
C -0.99 1.76 -1.18
H 3.19 -1.47 -1.06
C -0.45 1.10 0.04
H -0.58 2.74 -1.39
H -1.17 -1.43 2.24
C 2.73 -1.00 -0.20
O 1.66 -1.00 2.53
H 2.48 0.04 -0.39
H 3.36 -1.10 0.68
C 0.80 -1.00 1.69
C -1.34 0.13 0.77
H -1.42 -0.16 -2.18
S 1.20 -1.90 0.11
C -0.62 -0.54 1.93
O 0.67 1.35 0.42
C -1.46 0.92 -2.29
H -1.40 1.32 -3.29
H -1.73 -0.59 0.05
SMILES: C[S@](=O)C(=O)CCC(=O)[C@H]1CO1